Computed reaction thermochemistry (isolated molecules, 298.15 K, machine-learned potential, ±0.8 kcal/mol):

reaction,type,ΔH (kcal/mol)
CON1CCC(S)CC1 + chlorine (ClCl) -> CON1CCC(S)C(Cl)C1 + hydrogen chloride (Cl),chlorination of a saturated carbon,-30.2
CON1CCC(S)CC1 + chlorine (ClCl) -> CON1CCC(S)CC1Cl + hydrogen chloride (Cl),chlorination of a saturated carbon,-33.0
CON1CCC([N+](=O)[O-])CC1 + 3 hydrogen ([H][H]) -> CON1CCC(N)CC1 + 2 water (O),reduction of the nitro group with hydrogen,-103.3
CON1CCC([N+](=O)[O-])CC1 + chlorine (ClCl) -> CON1CCC(Cl)([N+](=O)[O-])CC1 + hydrogen chloride (Cl),chlorination of a saturated carbon,-27.1
CON1CCC([N+](=O)[O-])CC1 + chlorine (ClCl) -> CON1CCC([N+](=O)[O-])C(Cl)C1 + hydrogen chloride (Cl),chlorination of a saturated carbon,-28.9
CON1CCC(c2ccccc2)CC1 + nitric acid (O[N+](=O)[O-]) -> CON1CCC(c2cccc([N+](=O)[O-])c2)CC1 + water (O),nitration of the aromatic ring with nitric acid,-32.2
CON1CCC(c2ccccc2)CC1 + chlorine (ClCl) -> CON1CCC(c2cccc(Cl)c2)CC1 + hydrogen chloride (Cl),chlorination of the aromatic ring,-29.8
CON1CCC(c2ccccc2)CC1 + nitric acid (O[N+](=O)[O-]) -> CON1CCC(c2ccccc2[N+](=O)[O-])CC1 + water (O),nitration of the aromatic ring with nitric acid,-28.9
CON1CCC(c2ccccc2)CC1 + chlorine (ClCl) -> CON1CCC(Cl)(c2ccccc2)CC1 + hydrogen chloride (Cl),chlorination of a saturated carbon,-31.5
CON1CCC(c2ccccc2)CC1 + chlorine (ClCl) -> ClCON1CCC(c2ccccc2)CC1 + hydrogen chloride (Cl),chlorination of a saturated carbon,-33.9
CON1CCC(c2ccccc2)CC1 + chlorine (ClCl) -> CON1CCC(c2ccc(Cl)cc2)CC1 + hydrogen chloride (Cl),chlorination of the aromatic ring,-30.7